Reaction enthalpies from bond strengths (computed, gas phase, 298.15 K, bond dissociation enthalpies in kJ/mol, ±2 kJ/mol):

OCCC1CCNCC1 + N -> NCC1CCNCC1 + CO; broken C-C in OCCC1CCNCC1 362, N-H in N 449; formed C-N in NCC1CCNCC1 359, C-H in CO 402; ΔH 811 - 761 = 50 kJ/mol